# Enthalpies of isomers, calculated (gas phase, 298.15 K)

## C11H18FNO3 (±0.011 eV)

isomer	enthalpy above the lowest of these (eV)
CCO[C@]1([N+](=O)[O-])C[C@H]2CCC[C@@H]2C[C@H]1F	0.000
CCO[C@]1([N+](=O)[O-])C[C@H]2CCC[C@H]2C[C@H]1F	0.031
CCO[C@]1([N+](=O)[O-])C[C@@H]2CCC[C@H]2C[C@@H]1F	0.057
CCO[C@]1([N+](=O)[O-])C[C@@H]2CCC[C@H]2C[C@H]1F	0.114

## C15H24F2N2O2S (±0.014 eV)

isomer	enthalpy above the lowest of these (eV)
CCO[C@H]1CC[C@H](C(C)(C)CO)c2scnc2CN1C(F)F	0.000
CCO[C@H]1CC[C@@H](C(C)(C)CO)c2scnc2CN1C(F)F	0.073

## C9H16N2O3SSi (±0.011 eV)

isomer	enthalpy above the lowest of these (eV)
C#C[C@]1([Si](C)(C)C[N+](=O)[O-])CCS[C@H]1NO	0.000
C#C[C@]1([Si](C)(C)C[N+](=O)[O-])CCS[C@@H]1NO	0.066

## C11H13NO (±0.02 eV)

isomer	enthalpy above the lowest of these (eV)
NC(=O)[C@H]1CC[C@@H]1c1ccccc1	0.000
CC(=O)N[C@H]1C[C@@H]1c1ccccc1	0.317
N#C[C@@H]1CC[C@@H](c2ccco2)CC1	0.490
Nc1ccc([C@H]2CC[C@@H]2C=O)cc1	0.843
OC[C@H]1C[C@H]1/C=C/c1ccncc1	1.598
OC/C=C/[C@H]1C[C@@H]1c1ccncc1	1.702
OC/C(=C\c1ccncc1)C1CC1	1.711
c1cc([C@H]2CC[C@@H]2[C@H]2CO2)ccn1	2.034